## Spiral of single atoms of Na, Na28, computed

Start (Å):
Na -2.66 -0.05 -0.06
Na -2.06 -2.61 -0.06
Na 0.13 -3.93 0.02
Na 2.81 -3.39 -0.04
Na 4.64 -1.44 0.05
Na 5.11 1.20 0.02
Na 4.35 3.51 0.04
Na 2.45 5.44 -0.03
Na 0.14 6.33 -0.01
Na -2.52 6.09 -0.10
Na -5.03 4.83 -0.04
Na -6.53 2.95 0.04
Na -7.46 0.46 -0.09
Na -7.43 -2.10 0.03
Na -6.78 -4.62 -0.12
Na -5.12 -6.59 0.05
Na -2.85 -8.04 -0.09
Na -0.45 -8.71 0.03
Na 2.30 -8.88 -0.08
Na 4.81 -8.11 -0.03
Na 6.89 -6.53 0.01
Na 8.58 -4.54 -0.23
Na 9.67 -2.15 0.04
Na 10.11 0.31 -0.04
Na 9.94 3.02 -0.10
Na 9.10 5.57 -0.03
Na 7.57 7.66 0.03
Na 5.63 9.51 -0.05

Relaxed: Na28
Energy released: 1579 kJ/mol, ±2%

Heated to 2200 K, 1.5 ps at each temperature: Na11, Na4, 4 Na2 and 5 Na


## Spiral of single atoms of O and Si, Si14O15

Start (Å):
O -0.47 0.86 -0.04
Si -1.64 -0.03 -0.02
O -1.26 -1.55 0.00
Si 0.19 -2.42 -0.02
O 1.70 -2.02 0.03
Si 2.96 -0.81 0.11
O 3.23 0.62 0.02
Si 2.73 2.28 -0.06
O 1.56 3.35 0.01
Si 0.13 3.98 -0.01
O -1.56 3.86 -0.07
Si -3.02 3.12 0.06
O -4.15 1.84 -0.02
Si -4.72 0.35 0.13
O -4.74 -1.26 -0.02
Si -4.11 -2.99 -0.03
O -3.08 -4.24 0.00
Si -1.73 -5.06 -0.11
O -0.28 -5.59 0.06
Si 1.41 -5.54 0.05
O 2.92 -5.04 0.07
Si 4.30 -4.11 0.00
O 5.41 -2.81 -0.05
Si 6.17 -1.36 -0.01
O 6.42 0.28 0.04
Si 6.24 1.95 0.00
O 5.54 3.48 0.06
Si 4.70 4.76 -0.01
O 3.49 6.01 0.05

Relaxed: Si14O15
Energy released: 723 kcal/mol, ±2%

Relaxed positions (Å):
O (0.81, -0.89, 0.97); Si (-0.16, 0.05, -0.05); O (-0.10, -0.74, -1.51); Si (1.30, -1.32, -2.21); O (2.42, -0.92, -1.04); Si (2.39, -0.55, 0.58); O (2.49, 1.08, 0.76); Si (1.37, 1.88, -0.14); O (0.98, 3.29, 0.56); Si (-0.27, 4.28, 0.96); O (-1.54, 3.54, 0.21); Si (-2.96, 3.07, -0.46); O (-3.09, 1.52, 0.08); Si (-2.25, 0.41, 0.96); O (-3.21, -0.89, 1.12); Si (-3.48, -2.49, 0.84); O (-2.26, -2.86, -0.18); Si (-1.22, -3.53, -1.28); O (0.17, -3.64, -0.38); Si (0.64, -3.65, 1.21); O (2.28, -3.57, 1.01); Si (3.80, -4.17, 0.77); O (4.72, -2.82, 1.04); Si (4.43, -1.26, 1.43); O (5.38, -0.28, 0.53); Si (5.75, 1.14, -0.23); O (4.51, 1.37, -1.29); Si (3.39, 1.70, -2.44); O (2.04, 2.15, -1.60)


## Table of single atoms of C, H, N and O, C8H7N3O3

Start (Å):
H (-1.16, -1.57, -0.11); H (-0.17, -1.53, 0.03); N (0.94, -1.66, -0.11); C (2.06, -1.52, -0.05); N (2.19, -0.54, -0.03); C (2.26, 0.38, 0.16); C (2.25, 1.53, -0.04); C (1.15, 1.56, 0.15); O (0.22, 1.56, 0.02); O (-1.01, 1.59, 0.09); C (-2.04, 1.44, -0.06); C (-2.30, 0.66, 0.09); H (-2.32, -0.46, -0.01); N (-2.28, -1.39, -1.09); O (-2.34, -1.50, -2.36); C (-2.32, 1.58, -1.18); H (-2.23, 1.57, -2.27); C (2.25, -1.48, -1.19); H (2.34, -1.52, -2.38); H (2.29, 1.63, -1.27); H (2.23, 1.52, -2.21)

Relaxed: C5HN2O, C3H2O, 2 H2 (hydrogen) and NO
Energy released: 1963 kcal/mol, ±2%